# Calculated reaction energies (isolated molecules, 298.15 K, from a machine-learned potential, ±3 kJ/mol)

reaction: type; ΔH (kJ/mol); Gibbs energy of reaction (kJ/mol)
- COOCCC(=O)OC + O -> CO + COOCCC(=O)O: hydrolysis of the C(=O)-O bond; 21.6; 14.5
- COOCCC(=O)OC + [H][H] -> CO + COC(=O)CCO: reduction of the peroxide with hydrogen; -289.1; -304.7
- COOCCC(=O)OC + ClCl -> COC(=O)CCOOCCl + Cl: chlorination of a saturated carbon; -126.8; -125.2
- COOCCC(=O)OC + C -> CCC(=O)OC + COOC: exchange of groups with methane; 23.3; 11.2
- COOCCC(=O)OC + C -> CCOOC + COC(C)=O: exchange of groups with methane; 11.2; -4.4
- COOCCC(=O)OC + ClCl -> COOC(Cl)CC(=O)OC + Cl: chlorination of a saturated carbon; -132.3; -132.2
- COOCCC(C)(C)C + [H][H] -> CC(C)(C)CCO + CO: reduction of the peroxide with hydrogen; -280.3; -296.7
- COOCCC(C)(C)C + ClCl -> CC(C)(C)CCOOCCl + Cl: chlorination of a saturated carbon; -134.6; -129.3
- COOCCC(C)(C)C + C -> CCC(C)(C)C + COOC: exchange of groups with methane; 21.3; 12.4
- COOCCC(C)(C)C + ClCl -> COOCC(Cl)C(C)(C)C + Cl: chlorination of a saturated carbon; -127.6; -123.9
- COP(=O)(CCC(F)(F)F)OC + O -> CO + COP(=O)(O)CCC(F)(F)F: hydrolysis of the phosphate; 11.4; 8.2
- COP(=O)(CCC(F)(F)F)OC + C -> CC(F)(F)F + CCP(=O)(OC)OC: exchange of groups with methane; 6.9; -0.7
- COP(=O)(CCC(F)(F)F)OC + ClCl -> COP(=O)(CC(Cl)C(F)(F)F)OC + Cl: chlorination of a saturated carbon; -97.5; -92.2
- COP(=O)(CCC(F)(F)F)OC + C -> CCCP(=O)(OC)OC + FC(F)F: exchange of groups with methane; 40.9; 32.2
- COP(=O)(CCC(F)(F)F)OC + ClCl -> COP(=O)(CCC(F)(F)F)OCCl + Cl: chlorination of a saturated carbon; -118.3; -113.1
- COP(=O)(CCC=O)OC + NO -> COP(=O)(CCC=NO)OC + O: oxime formation; -48.7; -45.7
- COP(=O)(CCC=O)OC + ClCl -> COP(=O)(CCC=O)OCCl + Cl: chlorination of a saturated carbon; -126.8; -122.3
- COP(=O)(CCC=O)OC + ClCl -> COP(=O)(OC)C(Cl)CC=O + Cl: chlorination of a saturated carbon; -99.8; -99.7
- COP(=O)(CCC=O)OC + CO -> COC(O)CCP(=O)(OC)OC: addition of methanol to the carbonyl group; -54.4; 1.9
- COP(=O)(CCC=O)OC + C -> CCC=O + COP(C)(=O)OC: exchange of groups with methane; 7.7; -5.4
- COP(=O)(CCC=O)OC + [H][H] -> COP(=O)(CCCO)OC: hydrogenation of the C=O bond; -78.9; -42.6
- COP(=O)(CCC=O)OC + OO -> COP(=O)(CCC(=O)O)OC + O: oxidation of the C(=O)-H group with hydrogen peroxide; -370.8; -364.4
- COP(=O)(CCC=O)OC + C#N -> COP(=O)(CCC(O)C#N)OC: addition of hydrogen cyanide to the carbonyl group; -65.0; -16.2
- COP(=O)(CCN)OC + C -> CCN + COP(C)(=O)OC: exchange of groups with methane; 11.8; 0.6
- COP(=O)(CCN)OC + ClCl -> COP(=O)(CC(N)Cl)OC + Cl: chlorination of a saturated carbon; -149.2; -144.7
- COP(=O)(CCN)OC + C -> CCP(=O)(OC)OC + CN: exchange of groups with methane; 24.8; 13.8
- COP(=O)(CCN)OC + ClCl -> COP(=O)(OC)C(Cl)CN + Cl: chlorination of a saturated carbon; -107.1; -105.3
- COP(=O)(CCN)OC + O -> CO + COP(=O)(O)CCN: hydrolysis of the phosphate; 1.7; 0.8
- COP(=O)(OC)OCCC(N)=O + O -> COP(=O)(OC)OCCC(=O)O + N: hydrolysis of the C(=O)-N bond; 8.7; 7.7
- COP(=O)(OC)OCCC(N)=O + O -> COP(=O)(O)OC + NC(=O)CCO: hydrolysis of the phosphate; 7.9; -3.6
- COP(=O)(OC)OCCC(N)=O + O -> CO + COP(=O)(O)OCCC(N)=O: hydrolysis of the phosphate; 7.7; 3.0
- COP(=O)(OC)OCCC(N)=O + ClCl -> COP(=O)(OC)OCC(Cl)C(N)=O + Cl: chlorination of a saturated carbon; -112.0; -109.6
- COP(=O)(OC)OCCC(N)=O + C -> CC(N)=O + CCOP(=O)(OC)OC: exchange of groups with methane; 17.0; -3.8
- COP(=O)(OC)OCCC(N)=O + C -> CCC(N)=O + COP(=O)(OC)OC: exchange of groups with methane; 30.6; 13.0
- COP(=O)(OC)OCCC(N)=O + ClCl -> COP(=O)(OCCl)OCCC(N)=O + Cl: chlorination of a saturated carbon; -113.8; -114.4